**Conformers, calculated (gas phase, atoms numbered as in the SMILES, hydrogens last, machine-learned potential, ±0.4 kJ/mol)**

CC(C)(C)[C@@H]1C[C@@]2(C(F)(F)F)CO[C@@H](C(=O)Nc3cccnn3)[C@@H]12:

| conformer | shape | relative energy (kJ/mol) |
| --- | --- | --- |
| 1 | C1-C2-C5-C6 -63°; C6-C7-C8-F9 -45°; O13-C14-C15-O16 -172°; C14-C15-N17-C18 176°; C15-N17-C18-C19 0° | 0.0 |
| 2 | C1-C2-C5-C6 178°; C6-C7-C8-F9 -166°; O13-C14-C15-O16 -171°; C14-C15-N17-C18 175°; C15-N17-C18-C19 0° | 0.0 |

CC(C)(C)[C@@H]1C[C@@]23CNCC[C@@H]2CCO[C@@H]3N1:

| conformer | shape | relative energy (kJ/mol) |
| --- | --- | --- |
| 1 | C1-C2-C5-C6 -179°; C6 on C7 axial; C16 on C7 equatorial; C13 on C12 axial; C6 on C7 equatorial; C8 on C7 axial; C11 on C12 equatorial; N17 on C16 equatorial | 0.0 |
| 2 | C1-C2-C5-C6 179° | 20.8 |
| 3 | C1-C2-C5-C6 179° | 27.3 |

CC(C)(C)[C@@H]1C[C@@]23CNCC[C@@H]2CCO[C@H]3N1:

| conformer | shape | relative energy (kJ/mol) |
| --- | --- | --- |
| 1 | C1-C2-C5-C6 180°; C6 on C7 equatorial; C16 on C7 axial; C13 on C12 equatorial; C6 on C7 axial; C8 on C7 equatorial; C11 on C12 axial; N17 on C16 equatorial | 0.0 |
| 2 | C1-C2-C5-C6 -63° | 6.2 |
| 3 | C1-C2-C5-C6 -179° | 15.7 |
| 4 | C1-C2-C5-C6 -173° | 24.2 |
| 5 | C1-C2-C5-C6 67° | 26.9 |

CC(C)(C)[C@@H]1C[C@]23CNCC[C@@H]2CCO[C@@H]3N1:

| conformer | shape | relative energy (kJ/mol) |
| --- | --- | --- |
| 1 | C1-C2-C5-C6 -176°; C6 on C7 axial; C16 on C7 equatorial; C13 on C12 equatorial; C6 on C7 axial; C8 on C7 equatorial; C11 on C12 equatorial; N17 on C16 equatorial | 0.0 |
| 2 | C1-C2-C5-C6 -176° | 23.5 |

CC(C)(C)[C@@H]1C[C@@H]2[C@H](Br)NCC[C@H]2C(F)(F)CO1:

| conformer | shape | relative energy (kJ/mol) |
| --- | --- | --- |
| 1 | C1-C2-C5-C6 -54°; C6 on C7 equatorial; Br9 on C8 axial; C14 on C13 equatorial | 0.0 |
| 2 | C1-C2-C5-C6 -56° | 14.3 |
| 3 | C1-C2-C5-C6 -172° | 22.7 |

CC(C)(C)[C@@H]1C[C@H]2[C@@H](Br)NCC[C@@H]2C(F)(F)CO1:

| conformer | shape | relative energy (kJ/mol) |
| --- | --- | --- |
| 1 | C1-C2-C5-C6 -53° | 0.0 |
| 2 | C1-C2-C5-C6 -177° | 17.2 |
| 3 | C1-C2-C5-C6 -177°; C6 on C7 equatorial; Br9 on C8 axial; C14 on C13 equatorial | 22.7 |